Conformers (computed, isolated molecules, atoms numbered as in the SMILES, hydrogens last, machine-learned potential, ±0.1 kcal/mol)

C(#Cc1cc2ncnnc2cc1Sc1ncon1)c1ccncn1

conformer	shape	ΔE (kcal/mol)
1	C11-C12-S13-C14 124°; C12-S13-C14-N15 -30°	0.00
2	C11-C12-S13-C14 120°; C12-S13-C14-N15 156°	0.59
3	C11-C12-S13-C14 -116°; C12-S13-C14-N15 -171°	2.18

NNc1ccc([C@H](N)C(F)F)nc1

conformer	shape	ΔE (kcal/mol)
1	H14-N1-N2-C3 84°; N1-N2-C3-C4 -25°; C5-C6-C7-N8 -5°; C6-C7-N8-H20 172°; C6-C7-C9-F10 -175°	0.00
2	H14-N1-N2-C3 84°; N1-N2-C3-C4 -26°; C5-C6-C7-N8 -157°; C6-C7-N8-H20 -41°; C6-C7-C9-F10 58°	1.15
3	H14-N1-N2-C3 83°; N1-N2-C3-C4 158°; C5-C6-C7-N8 -159°; C6-C7-N8-H20 -41°; C6-C7-C9-F10 58°	1.40
4	H14-N1-N2-C3 -34°; N1-N2-C3-C4 157°; C5-C6-C7-N8 24°; C6-C7-N8-H20 69°; C6-C7-C9-F10 63°	1.75
5	H14-N1-N2-C3 -93°; N1-N2-C3-C4 159°; C5-C6-C7-N8 23°; C6-C7-N8-H20 67°; C6-C7-C9-F10 -178°	2.53

C1CS[C@H]2CSCS[C@H]2CS1

conformer	shape	ΔE (kcal/mol)
1	differs in other angles	0.00
2	S3 on C4 equatorial; C10 on C9 axial	2.74
3	S3 on C4 axial; C10 on C9 equatorial	3.79
4	S3 on C4 equatorial; C10 on C9 axial	4.97
5	differs in other angles	5.96

C1CS[C@H]2CSCS[C@@H]2CS1

conformer	shape	ΔE (kcal/mol)
1	S3 on C4 equatorial; C10 on C9 equatorial	0.00
2	S3 on C4 equatorial; C10 on C9 equatorial	3.18
3	differs in other angles	6.82
4	differs in other angles	7.81